# Bond strengths of N#CCNNc1nnno1, calculated (isolated molecules, 298.15 K, some bonds left out, from a machine-learned potential, ±0.5 kcal/mol)

bond: radicals formed; bond dissociation enthalpy (kcal/mol)
C-C: [C]#N + [CH2]NNc1nnno1; 113.5
C-H: N#C[CH]NNc1nnno1 + hydrogen atom, [H]; 89.7
N-H: N#CC[N]Nc1nnno1 + hydrogen atom, [H]; 85.2
N-H: N#CCN[N]c1nnno1 + hydrogen atom, [H]; 79.7
N-N: N#CC[NH] + [NH]c1nnno1; 63.2
C-N: [CH2]C#N + [NH]Nc1nnno1; 59.5